Reaction energies, computed (isolated molecules, 298.15 K, from a machine-learned potential, ±3 kJ/mol)

| reaction | type | reaction enthalpy (kJ/mol) | ΔG (kJ/mol) | log10 K |
| --- | --- | --- | --- | --- |
| CC(O)C(O)OC=Cc1cccs1 = C=CC(O)OC=Cc1cccs1 + O (water) | reverse of the addition of water to the C=C bond | 53.5 | 5.5 | -1.0 |
| C=CC(O)OC1CC=CCC1c1cccs1 = C=CC(O)OC=Cc1cccs1 + C=CC=C (1,3-butadiene) | reverse of the Diels-Alder reaction with 1,3-butadiene | 149.5 | 84.0 | -14.7 |
| C=CC(O)(Cl)OC=Cc1cccs1 + Cl (hydrogen chloride) = C=CC(O)OC=Cc1cccs1 + ClCl (chlorine) | reverse of the chlorination of a saturated carbon | 121.4 | 119.5 | -20.9 |
| OC(OC=Cc1cccs1)C1CC=CCC1 = C=CC(O)OC=Cc1cccs1 + C=CC=C (1,3-butadiene) | reverse of the Diels-Alder reaction with 1,3-butadiene | 168.4 | 104.9 | -18.4 |
| C=CC(S(=O)C=C)[Si](C)(C)C + O (water) = C=CSC(C=C)[Si](C)(C)C + OO (hydrogen peroxide) | reverse of the oxidation of the sulfur atom with hydrogen peroxide | 214.6 | 205.4 | -36.0 |
| C=CC(SC(C)Cl)[Si](C)(C)C = C=CSC(C=C)[Si](C)(C)C + Cl (hydrogen chloride) | reverse of the addition of hydrogen chloride to the C=C bond | 68.6 | 21.0 | -3.7 |
| C=CSC(C1CC=CCC1)[Si](C)(C)C = C=CSC(C=C)[Si](C)(C)C + C=CC=C (1,3-butadiene) | reverse of the Diels-Alder reaction with 1,3-butadiene | 153.5 | 87.9 | -15.4 |
| C=CSC(C(C)Br)[Si](C)(C)C = C=CSC(C=C)[Si](C)(C)C + Br (hydrogen bromide) | reverse of the addition of hydrogen bromide to the C=C bond | 71.8 | 22.9 | -4.0 |
| Clc1cc(Cl)c(Br)s1 + Cl (hydrogen chloride) = Clc1ccc(Br)s1 + ClCl (chlorine) | reverse of the chlorination of the aromatic ring | 111.2 | 109.3 | -19.2 |
| O=[N+]([O-])c1cc(Cl)sc1Br + O (water) = Clc1ccc(Br)s1 + O[N+](=O)[O-] (nitric acid) | reverse of the nitration of the aromatic ring with nitric acid | 99.8 | 93.8 | -16.4 |
| Clc1ccc(Cl)s1 + Br (hydrogen bromide) = Clc1ccc(Br)s1 + Cl (hydrogen chloride) | reverse of the exchange of bromine for chlorine | -7.2 | -8.9 | 1.6 |
| Clc1cc(Br)sc1Cl + Cl (hydrogen chloride) = Clc1ccc(Br)s1 + ClCl (chlorine) | reverse of the chlorination of the aromatic ring | 110.6 | 108.8 | -19.1 |
| C#CC1(C(O)O)CCCC1P(C)CC = C#CC1(C=O)CCCC1P(C)CC + O (water) | reverse of the hydration of the carbonyl group | 26.9 | -22.8 | 4.0 |
| C#CC1(C=NO)CCCC1P(C)CC + O (water) = C#CC1(C=O)CCCC1P(C)CC + NO (hydroxylamine) | reverse of the oxime formation | 44.8 | 40.3 | -7.1 |
| C#CC1(C=O)CCCC1P(C)CCCl + Cl (hydrogen chloride) = C#CC1(C=O)CCCC1P(C)CC + ClCl (chlorine) | reverse of the chlorination of a saturated carbon | 118.1 | 114.1 | -20.0 |
| C#CC1(C(O)OC)CCCC1P(C)CC = C#CC1(C=O)CCCC1P(C)CC + CO (methanol) | reverse of the addition of methanol to the carbonyl group | 53.9 | -1.4 | 0.2 |